Bonds broken and formed (computed, isolated molecules, 298.15 K, bond dissociation enthalpies in kcal/mol, from a machine-learned potential, ±0.5 kcal/mol)

N#Cc1cccnn1 + hydrogen peroxide, OO → N#Cc1ccc(O)nn1 + water, O; broken C-H in N#Cc1cccnn1 110.0, O-O in hydrogen peroxide, OO 50.1; formed C-O in N#Cc1ccc(O)nn1 117.3, H-O in water, O 118.6; ΔH 160.1 - 235.9 = -75.8 kcal/mol